Relaxed molecules: calculated positions (Å); atoms in no particular order

24
C5H14N4O
H -2.619 0.321 -2.101
N -0.051 0.900 -0.189
N -0.664 -0.411 -2.171
H -2.475 -1.424 -2.330
C -2.059 -0.566 -1.804
H 1.221 1.833 2.228
O 2.116 0.248 0.049
H -0.291 -2.450 -2.348
H -0.871 1.123 0.353
H -0.632 1.194 3.331
C -0.092 0.802 -1.642
H -0.671 1.645 -2.018
H -2.204 -0.730 -0.726
H -0.735 -0.246 2.586
H 0.936 0.886 -1.987
N 1.734 -0.186 2.694
H 0.058 -1.810 -0.732
C 0.897 0.801 2.043
C 0.103 -1.590 -1.808
N -0.500 0.730 2.442
C 1.049 0.602 0.528
H 2.534 -0.371 2.097
H 2.072 0.149 3.585
H 1.146 -1.447 -2.078

Bonds of each atom but hydrogen, with their lengths:
N2: H9 1.008, C11 1.457, C21 1.346
N3: C5 1.451, C11 1.442, C19 1.453
C5: H1 1.090, N3 1.451, H4 1.089, H13 1.100
O7: C21 1.222
C11: N2 1.457, N3 1.442, H12 1.090, H15 1.088
N16: C18 1.449, H22 1.015, H23 1.010
C18: H6 1.097, N16 1.449, N20 1.455, C21 1.536
C19: N3 1.453, H8 1.089, H17 1.099, H24 1.087
N20: H10 1.011, H14 1.014, C18 1.455
C21: N2 1.346, O7 1.222, C18 1.536

Double bond: O7=C21

SMILES: CN(C)CNC(=O)C(N)N

Atoms in the order of the SMILES: C5, N3, C19, C11, N2, C21, O7, C18, N20, N16

22
C6H12N2O2
H -0.815 -1.975 1.607
H -1.879 2.583 0.199
H -1.607 1.791 -1.353
C -0.234 -1.113 1.301
H -1.668 -0.435 -0.141
O -0.681 -3.020 -0.429
H 0.308 -0.737 2.170
O 1.006 -2.447 -1.669
N 0.800 -1.553 0.364
C -1.098 -0.016 0.693
H -0.507 3.058 -0.807
H -1.821 0.328 1.435
H 2.409 -0.871 -0.770
N 0.335 -2.379 -0.651
H 2.165 -0.098 0.797
C 1.662 -0.464 -0.098
C 0.844 0.646 -0.744
C -0.249 1.154 0.197
H 1.505 1.465 -1.031
C -1.109 2.210 -0.477
H 0.242 1.605 1.068
H 0.389 0.264 -1.662

Bonds of each atom but hydrogen, with their lengths:
C4: H1 1.084, H7 1.091, N9 1.463, C10 1.523
O6: N14 1.222
O8: N14 1.221
N9: C4 1.463, N14 1.389, C16 1.464
C10: C4 1.523, H5 1.094, H12 1.092, C18 1.528
N14: O6 1.222, O8 1.221, N9 1.389
C16: N9 1.464, H13 1.084, H15 1.090, C17 1.523
C17: C16 1.523, C18 1.529, H19 1.091, H22 1.093
C18: C10 1.528, C17 1.529, C20 1.520, H21 1.097
C20: H2 1.090, H3 1.091, H11 1.091, C18 1.520

Double bond: O8=N14

SMILES: CC1CCN([N+](=O)[O-])CC1

Atoms in the order of the SMILES: C20, C18, C10, C4, N9, N14, O8, O6, C16, C17

18
C5H7F3O3
F 3.143 -1.537 -1.242
F 1.485 -2.691 -0.493
O -1.957 0.934 -0.473
H -0.094 1.646 -1.021
H -0.416 0.468 3.118
H -1.821 0.130 1.974
C -0.553 0.884 -0.382
H -0.546 -1.259 -0.235
C -0.895 0.656 2.167
C 1.830 -1.665 -1.279
C -0.091 1.112 1.038
H 0.976 1.241 1.173
C -0.153 -0.483 -0.890
H -2.235 1.664 0.093
O -0.902 2.038 1.765
O 1.282 -0.510 -0.884
F 1.473 -2.002 -2.524
H -0.525 -0.628 -1.903

Bonds of each atom but hydrogen, with their lengths:
F1: C10 1.320
F2: C10 1.338
O3: C7 1.408, H14 0.965
C7: O3 1.408, H4 1.095, C11 1.511, C13 1.512
C9: H5 1.081, H6 1.082, C11 1.459, O15 1.439
C10: F1 1.320, F2 1.338, O16 1.338, F17 1.338
C11: C7 1.511, C9 1.459, H12 1.083, O15 1.430
C13: C7 1.512, H8 1.089, O16 1.435, H18 1.089
O15: C9 1.439, C11 1.430
O16: C10 1.338, C13 1.435
F17: C10 1.338

SMILES: O[C@H](COC(F)(F)F)[C@@H]1CO1

Atoms in the order of the SMILES: O3, C7, C13, O16, C10, F2, F17, F1, C11, C9, O15

30
C13H14O3
C 0.849 2.493 3.026
C 0.590 -0.643 -1.282
H 2.721 3.511 3.600
C 0.183 -1.922 -3.299
C -1.107 1.051 2.424
H -1.870 -2.445 -3.640
C -1.651 -1.315 -1.837
C 0.685 -2.565 -4.560
H 2.405 1.925 4.472
C -1.294 -0.015 0.243
C 2.168 2.583 3.645
O -2.613 0.126 0.264
O -2.331 1.232 2.533
H 2.113 -1.236 -2.660
C -0.515 0.412 1.282
H 1.288 -0.126 -0.640
H 0.327 0.661 3.958
H 0.553 0.275 1.262
C 1.055 -1.265 -2.431
H 0.167 -3.503 -4.754
O 1.995 1.924 2.386
H 0.517 -1.913 -5.416
H -0.800 1.992 4.296
C -1.175 -1.939 -2.981
C -0.186 1.524 3.528
H -2.705 -1.332 -1.604
H -2.823 0.568 1.131
C -0.771 -0.664 -0.970
H 0.465 3.374 2.523
H 1.753 -2.767 -4.499

Bonds of each atom but hydrogen, with their lengths:
C1: C11 1.460, O21 1.431, C25 1.504, H29 1.085
C2: H16 1.080, C19 1.387, C28 1.396
C4: C8 1.502, C19 1.395, C24 1.395
C5: O13 1.242, C15 1.436, C25 1.514
C7: C24 1.387, H26 1.080, C28 1.396
C8: C4 1.502, H20 1.089, H22 1.089, H30 1.089
C10: O12 1.327, C15 1.367, C28 1.472
C11: C1 1.460, H3 1.081, H9 1.083, O21 1.432
O12: C10 1.327, H27 0.996
O13: C5 1.242
C15: C5 1.436, C10 1.367, H18 1.077
C19: C2 1.387, C4 1.395, H14 1.083
O21: C1 1.431, C11 1.432
C24: C4 1.395, H6 1.083, C7 1.387
C25: C1 1.504, C5 1.514, H17 1.092, H23 1.089
C28: C2 1.396, C7 1.396, C10 1.472

Double bonds: C5=O13, C10=C15
Aromatic bonds: C2:C19, C2:C28, C4:C19, C4:C24, C7:C24, C7:C28

SMILES: Cc1ccc(/C(O)=C/C(=O)C[C@H]2CO2)cc1

Atoms in the order of the SMILES: C8, C4, C24, C7, C28, C10, O12, C15, C5, O13, C25, C1, C11, O21, C2, C19

14
C4H5ClN2O2
N 0.186 1.608 0.751
O -1.940 0.791 1.149
H 0.079 -1.798 0.948
N 0.923 0.148 -0.726
C -0.876 0.763 0.584
H 0.203 2.385 1.389
C 1.294 1.269 -0.045
H -1.596 -1.870 0.344
H 1.513 -0.250 -1.432
C -0.563 -1.662 0.083
H -1.074 -0.151 -1.348
C -0.435 -0.257 -0.468
Cl -0.052 -2.842 -1.149
O 2.338 1.865 -0.083

Bonds of each atom but hydrogen, with their lengths:
N1: C5 1.367, H6 1.006, C7 1.406
O2: C5 1.205
N4: C7 1.363, H9 1.002, C12 1.440
C5: N1 1.367, O2 1.205, C12 1.530
C7: N1 1.406, N4 1.363, O14 1.203
C10: H3 1.086, H8 1.086, C12 1.515, Cl13 1.781
C12: N4 1.440, C5 1.530, C10 1.515, H11 1.093
Cl13: C10 1.781
O14: C7 1.203

Double bonds: O2=C5, C7=O14

SMILES: O=C1NC(=O)[C@H](CCl)N1

Atoms in the order of the SMILES: O14, C7, N1, C5, O2, C12, C10, Cl13, N4

26
C10H9N3O3S
S 2.882 3.309 -0.628
H 0.462 3.616 0.805
O 2.490 4.557 0.073
H -2.383 0.324 1.216
H 3.701 2.442 1.429
C -0.886 -0.508 -0.071
C 4.088 2.477 0.413
H 0.422 -1.614 -1.373
C -2.882 -1.679 0.633
C 1.214 0.905 -0.644
N -3.302 -3.980 -0.124
N 0.515 2.680 0.432
O -4.340 -3.958 0.522
N -0.466 1.791 0.601
C -0.499 -1.630 -0.807
C 1.537 2.199 -0.299
O -2.910 -4.933 -0.783
H -3.810 -1.726 1.182
C -0.052 0.697 -0.047
C -2.086 -0.545 0.648
C -2.466 -2.776 -0.107
H 5.000 3.067 0.364
H -1.001 -3.645 -1.394
H 4.257 1.478 0.019
H 1.801 0.223 -1.232
C -1.285 -2.772 -0.831

Bonds of each atom but hydrogen, with their lengths:
S1: O3 1.484, C7 1.797, C16 1.775
O3: S1 1.484
C6: C15 1.397, C19 1.466, C20 1.399
C7: S1 1.797, H5 1.088, H22 1.087, H24 1.087
C9: H18 1.079, C20 1.386, C21 1.387
C10: C16 1.378, C19 1.415, H25 1.075
N11: O13 1.223, O17 1.223, C21 1.466
N12: H2 1.009, N14 1.335, C16 1.345
O13: N11 1.223
N14: N12 1.335, C19 1.337
C15: C6 1.397, H8 1.081, C26 1.387
C16: S1 1.775, C10 1.378, N12 1.345
O17: N11 1.223
C19: C6 1.466, C10 1.415, N14 1.337
C20: H4 1.080, C6 1.399, C9 1.386
C21: C9 1.387, N11 1.466, C26 1.385
C26: C15 1.387, C21 1.385, H23 1.077

Double bonds: S1=O3, N11=O13
Aromatic bonds: C6:C15, C6:C20, C9:C20, C9:C21, C10:C16, C10:C19, N12:N14, N12:C16, N14:C19, C15:C26, C21:C26

SMILES: C[S@](=O)c1cc(-c2ccc([N+](=O)[O-])cc2)n[nH]1

Atoms in the order of the SMILES: C7, S1, O3, C16, C10, C19, C6, C15, C26, C21, N11, O13, O17, C9, C20, N14, N12

14
C4H8BCl
H -0.639 -2.390 -1.011
Cl 2.103 1.475 -0.986
H -0.748 -2.643 0.816
C -0.227 -0.684 0.165
C 0.304 1.719 -1.005
H 0.055 2.239 -0.086
H 0.904 0.302 1.703
C -0.096 -0.105 1.548
H -0.800 0.716 1.698
H -0.286 -0.854 2.316
C -0.555 -1.975 -0.015
B -0.026 0.185 -1.097
H 0.083 2.334 -1.870
H -0.072 -0.318 -2.176

Bonds of each atom but hydrogen, with their lengths:
Cl2: C5 1.816
C4: C8 1.505, C11 1.344, B12 1.545
C5: Cl2 1.816, H6 1.085, B12 1.572, H13 1.084
C8: C4 1.505, H7 1.091, H9 1.092, H10 1.089
C11: H1 1.082, H3 1.084, C4 1.344
B12: C4 1.545, C5 1.572, H14 1.191

Double bond: C4=C11

SMILES: C=C(C)BCCl

Atoms in the order of the SMILES: C11, C4, C8, B12, C5, Cl2

22
C7H11ClO3
C -1.744 -1.109 -1.166
Cl -1.582 2.301 -0.004
O -1.023 -1.789 -2.202
H -0.515 -1.711 0.468
C -0.269 1.471 -0.885
H 1.896 1.911 2.927
C 2.027 0.940 1.043
H -1.618 -0.379 0.831
H -1.765 -3.289 -0.892
C -0.957 -0.797 0.071
O 0.766 0.459 1.069
C 2.532 1.179 2.434
H 3.553 1.538 2.388
H 2.480 0.256 3.007
H 0.912 -0.267 -0.858
O 2.641 1.144 0.028
H 0.563 2.163 -0.952
C 0.165 0.188 -0.207
H -2.956 -2.669 -2.146
H -0.637 1.254 -1.884
H -2.388 -0.317 -1.536
C -2.083 -2.479 -1.535

Bonds of each atom but hydrogen, with their lengths:
C1: O3 1.434, C10 1.499, H21 1.086, C22 1.459
Cl2: C5 1.786
O3: C1 1.434, C22 1.430
C5: Cl2 1.786, H17 1.084, C18 1.515, H20 1.087
C7: O11 1.350, C12 1.499, O16 1.204
C10: C1 1.499, H4 1.090, H8 1.091, C18 1.519
O11: C7 1.350, C18 1.436
C12: H6 1.088, C7 1.499, H13 1.083, H14 1.088
O16: C7 1.204
C18: C5 1.515, C10 1.519, O11 1.436, H15 1.090
C22: C1 1.459, O3 1.430, H9 1.082, H19 1.082

Double bond: C7=O16

SMILES: CC(=O)O[C@H](CCl)C[C@@H]1CO1

Atoms in the order of the SMILES: C12, C7, O16, O11, C18, C5, Cl2, C10, C1, C22, O3